**Calculated bond strengths of O=[N+]([O-])C=CCF (gas phase, 298.15 K, machine-learned potential, ±0.4 kcal/mol)**

bond: radicals formed, bond dissociation enthalpy (kcal/mol)
C-N: O=[N+][O-] + [CH]=CCF, 71.6
C-H: O=[N+]([O-])C=C[CH]F + hydrogen atom ([H]), 82.8
C-F: [CH2]C=C[N+](=O)[O-] + fluorine atom ([F]), 95.2
C-C: [CH]=C[N+](=O)[O-] + [CH2]F, 104.8
C-H: O=[N+]([O-])C=[C]CF + hydrogen atom ([H]), 112.3
C-H: O=[N+]([O-])[C]=CCF + hydrogen atom ([H]), 117.8